# Enthalpies of isomers of C10H11NO2 (calculated, gas phase, 298.15 K, ±1 kJ/mol)

| isomer | relative enthalpy (kJ/mol) |
| --- | --- |
| C/C=C(/C)c1ccc([N+](=O)[O-])cc1 | 1 |
| C/C=C(\C)c1ccc([N+](=O)[O-])cc1 | 0 |